**Spring of single atoms of H, Na and O, Na4H8O12, computed**

Start (Å):
H (1.88, 1.34, 0.26); O (0.78, 2.11, 0.60); O (-0.91, 2.20, 0.91); O (-2.10, 1.27, 1.27); O (-2.43, -0.17, 1.61); H (-1.82, -1.69, 1.94); Na (-0.40, -2.28, 2.24); H (1.02, -2.17, 2.60); H (1.99, -1.12, 2.97); O (2.35, 0.51, 3.26); Na (1.72, 1.80, 3.50); O (0.14, 2.31, 3.77); H (-1.25, 1.96, 4.27); Na (-2.23, 0.95, 4.69); H (-2.43, -0.68, 4.94); O (-1.53, -1.78, 5.32); O (0.10, -2.50, 5.45); O (1.43, -2.00, 5.84); O (2.37, -0.71, 6.12); O (2.33, 0.92, 6.41); H (1.26, 2.06, 6.76); Na (-0.16, 2.34, 7.10); O (-1.51, 1.80, 7.32); H (-2.35, 0.57, 7.84)

Relaxed: Na4H8O10 and O2 (oxygen)
Energy released: 1214 kcal/mol, ±2%

Relaxed positions (Å):
H (2.99, 2.07, 1.73); O (2.44, 1.71, 2.42); O (-2.96, -0.08, 1.50); O (-2.20, 0.90, 2.03); O (-2.42, -1.30, 1.65); H (-2.35, -1.34, 3.40); Na (-0.30, -0.44, 2.53); H (2.31, 0.72, 2.24); H (2.31, -1.45, 2.19); O (1.89, -0.72, 2.64); Na (2.50, 0.36, 4.46); O (0.07, 1.67, 3.78); H (0.70, 2.02, 3.13); Na (-2.22, 1.38, 4.33); H (-2.16, -1.64, 4.93); O (-2.00, -0.99, 4.25); O (0.18, -3.13, 5.51); O (0.83, -2.37, 6.18); O (1.58, 0.48, 6.54); O (1.66, 1.75, 6.10); H (0.46, 1.91, 4.63); Na (-0.18, 1.63, 7.43); O (-2.03, 1.82, 6.46); H (-2.84, 2.07, 6.92)

Heated to 2200 K, 1.5 ps at each temperature: Na4H2O7, 3 H2O and O2 (oxygen)